Reaction thermochemistry (calculated, gas phase, 298.15 K, ±3 kJ/mol):

| reaction | type | ΔH (kJ/mol) | Gibbs energy of reaction (kJ/mol) | log10 K |
| --- | --- | --- | --- | --- |
| CC(=O)Oc1ccc(C(N)=O)nn1 + methane (C) ⇌ CC(=O)Oc1ccc(C)nn1 + formamide (NC=O) | exchange of groups with methane | 43 | 30 | -5.2 |
| CC(=O)Oc1ccc(C(N)=O)nn1 + chlorine (ClCl) ⇌ CC(=O)Oc1nnc(C(N)=O)cc1Cl + hydrogen chloride (Cl) | chlorination of the aromatic ring | -113 | -110 | 19.3 |
| CC(=O)Oc1ccc(C)nn1 + chlorine (ClCl) ⇌ CC(=O)Oc1nnc(C)cc1Cl + hydrogen chloride (Cl) | chlorination of the aromatic ring | -115 | -113 | 19.8 |
| CC(=O)Oc1ccc(C)nn1 + chlorine (ClCl) ⇌ Cc1ccc(OC(=O)CCl)nn1 + hydrogen chloride (Cl) | chlorination of a saturated carbon | -94 | -90 | 15.9 |
| CC(=O)Oc1ccc(CN)nn1 + chlorine (ClCl) ⇌ CC(=O)Oc1nnc(CN)cc1Cl + hydrogen chloride (Cl) | chlorination of the aromatic ring | -116 | -113 | 19.7 |
| CC(=O)Oc1ccc(CN)nn1 + chlorine (ClCl) ⇌ CC(=O)Oc1ccc(C(N)Cl)nn1 + hydrogen chloride (Cl) | chlorination of a saturated carbon | -141 | -136 | 23.9 |